Electron affinities of radicals, calculated (isolated molecules, 298.15 K, ±0.5 kcal/mol)

| radical | anion | electron affinity (kcal/mol) |
| --- | --- | --- |
| [NH]CC(CC1CC1)C1CC1 | [NH-]CC(CC1CC1)C1CC1 | 18.7 |